# Conformers (computed, isolated molecules, atoms numbered as in the SMILES, hydrogens last, ±0.4 kJ/mol)

## CC(=O)c1cc([C@H](O)c2cc3c(o2)CCOC3)ccc1C(F)F

conformer	shape	energy above the lowest (kJ/mol)
1	C1-C2-C4-C5 21°; C5-C6-C7-O8 22°; C6-C7-O8-H29 -170°; C6-C7-C9-C10 6°; C19-C20-C21-F22 3°	0.0
2	C1-C2-C4-C5 -24°; C5-C6-C7-O8 22°; C6-C7-O8-H29 -170°; C6-C7-C9-C10 3°; C19-C20-C21-F22 -3°	0.2
3	C1-C2-C4-C5 -17°; C5-C6-C7-O8 -161°; C6-C7-O8-H29 -169°; C6-C7-C9-C10 8°; C19-C20-C21-F22 -5°	1.7
4	C1-C2-C4-C5 -19°; C5-C6-C7-O8 16°; C6-C7-O8-H29 -169°; C6-C7-C9-C10 -128°; C19-C20-C21-F22 -5°	3.8
5	C1-C2-C4-C5 -21°; C5-C6-C7-O8 38°; C6-C7-O8-H29 -175°; C6-C7-C9-C10 102°; C19-C20-C21-F22 113°	5.5

## CC(=O)c1cc([C@H]([N+](=O)[O-])C(F)(F)F)c(C(F)(F)S)cc1Cl

conformer	shape	energy above the lowest (kJ/mol)
1	C1-C2-C4-C5 145°; C5-C6-C7-N8 58°; C6-C7-N8-O9 81°; C6-C7-C11-F12 175°; C6-C15-C16-F17 -162°	0.0
2	C1-C2-C4-C5 -144°; C5-C6-C7-N8 74°; C6-C7-N8-O9 -38°; C6-C7-C11-F12 -52°; C6-C15-C16-F17 49°	0.9
3	C1-C2-C4-C5 143°; C5-C6-C7-N8 55°; C6-C7-N8-O9 94°; C6-C7-C11-F12 -69°; C6-C15-C16-F17 -165°	1.5
4	C1-C2-C4-C5 31°; C5-C6-C7-N8 67°; C6-C7-N8-O9 125°; C6-C7-C11-F12 -61°; C6-C15-C16-F17 48°	4.2

## CC(=O)c1cc(C)c(N)c(C(C)(C)[Si](C)(C)C)c1F

conformer	shape	energy above the lowest (kJ/mol)
1	C1-C2-C4-C5 -175°; C6-C8-N9-H27 20°; C8-C10-C11-C12 -150°; C10-C11-Si14-C15 -64°	0.0
2	C1-C2-C4-C5 -173°; C6-C8-N9-H27 -21°; C8-C10-C11-C12 -143°; C10-C11-Si14-C15 -61°	2.3
3	C1-C2-C4-C5 177°; C6-C8-N9-H27 -20°; C8-C10-C11-C12 -65°; C10-C11-Si14-C15 24°	4.5
4	C1-C2-C4-C5 16°; C6-C8-N9-H27 151°; C8-C10-C11-C12 -34°; C10-C11-Si14-C15 55°	12.7

## CC(=O)c1cc(C)cc(P(C)C)c1

conformer	shape	energy above the lowest (kJ/mol)
1	C1-C2-C4-C5 -180°; C8-C9-P10-C11 -51°	0.0
2	C1-C2-C4-C5 180°; C8-C9-P10-C11 -129°	0.2
3	C1-C2-C4-C5 -1°; C8-C9-P10-C11 72°	0.5
4	C1-C2-C4-C5 0°; C8-C9-P10-C11 -51°	2.8

## CC(=O)c1cc(C)ccc1[C@H](NC1CCC1)[N+](=O)[O-]

conformer	shape	energy above the lowest (kJ/mol)
1	C1-C2-C4-C5 -53°; C9-C10-C11-N12 115°; C10-C11-N12-C13 175°; C11-N12-C13-C14 -173°; C10-C11-N17-O18 90°	0.0
2	C1-C2-C4-C5 -55°; C9-C10-C11-N12 -122°; C10-C11-N12-C13 -180°; C11-N12-C13-C14 80°; C10-C11-N17-O18 68°; hydrogen bond N12-H···O3 1.93 Å	1.3
3	C1-C2-C4-C5 50°; C9-C10-C11-N12 25°; C10-C11-N12-C13 166°; C11-N12-C13-C14 -177°; C10-C11-N17-O18 96°	2.5
4	C1-C2-C4-C5 -58°; C9-C10-C11-N12 -121°; C10-C11-N12-C13 180°; C11-N12-C13-C14 -64°; C10-C11-N17-O18 85°; hydrogen bond N12-H···O3 1.95 Å	3.7
5	C1-C2-C4-C5 31°; C9-C10-C11-N12 -8°; C10-C11-N12-C13 -75°; C11-N12-C13-C14 168°; C10-C11-N17-O18 -165°	4.7

## CC(=O)c1cc(C)cnc1Cc1cc[nH]c1Cl

conformer	shape	energy above the lowest (kJ/mol)
1	C1-C2-C4-C5 -60°; N9-C10-C11-C12 119°; C10-C11-C12-C13 -49°	0.0
2	C1-C2-C4-C5 59°; N9-C10-C11-C12 -125°; C10-C11-C12-C13 -122°	1.6
3	C1-C2-C4-C5 143°; N9-C10-C11-C12 116°; C10-C11-C12-C13 -30°	4.1
4	C1-C2-C4-C5 -52°; N9-C10-C11-C12 83°; C10-C11-C12-C13 -69°	4.9
5	C1-C2-C4-C5 -26°; N9-C10-C11-C12 -79°; C10-C11-C12-C13 -77°	5.3